Isomers of C14H19NO3, computed (isolated molecules, 298.15 K, from a machine-learned potential, ±0.8 kcal/mol)

isomer: enthalpy above the lowest of these (kcal/mol)
- C#C[C@@H](O)Cc1coc([C@H](OCC)C2CCC2)n1: 108.5
- CC(C)(C)c1ccccc1C(=O)O[C@@H]1CCNO1: 63.5
- CO[C@@H]1CC[C@H](Oc2ccccc2C(N)=O)[C@@H]1C: 29.6
- Cc1c(C(=O)O)ncc2c1[C@@H](CCO)CCCC2: 16.5
- COC(=O)c1cccc(C(C)(C)C)c1NC(C)=O: 14.6
- CC(=O)Oc1cccc(C(=O)NCC(C)(C)C)c1: 7.8
- CC(=O)NCOC(=O)c1cccc(C(C)(C)C)c1: 4.2
- CC(C)CNC(=O)[C@@H](Cc1ccccc1)C(=O)O: 0.0